Calculated electron affinities of radicals (gas phase, 298.15 K, machine-learned potential, ±2 kJ/mol)

| radical | anion | electron affinity (kJ/mol) |
| --- | --- | --- |
| O=C1[CH]C(C2CC2)CN1Br | O=C1[CH-]C(C2CC2)CN1Br | 202 |
| COC(=O)CC(=O)O[CH]C(C)=O | COC(=O)CC(=O)O[CH-]C(C)=O | 202 |
| [CH2]C(=O)COC(=O)CC(=O)OC | [CH2-]C(=O)COC(=O)CC(=O)OC | 211 |
| COC(=O)c1cccc(S(=O)(=O)N[CH]C(C)=O)c1 | COC(=O)c1cccc(S(=O)(=O)N[CH-]C(C)=O)c1 | 228 |
| [CH2]C(=O)CNS(=O)(=O)c1cccc(C(=O)OC)c1 | [CH2-]C(=O)CNS(=O)(=O)c1cccc(C(=O)OC)c1 | 271 |
| CCC(C)(COC(F)(F)F)n1cnnc1[O] | CCC(C)(COC(F)(F)F)n1cnnc1[O-] | 278 |
| Cc1ccc(C(O)(C#N)C[S])cc1 | Cc1ccc(C(O)(C#N)C[S-])cc1 | 290 |
| COC(=O)[CH]C(=O)OCC(C)=O | COC(=O)[CH-]C(=O)OCC(C)=O | 299 |
| COC(=O)c1cccc(S(=O)(=O)[N]CC(C)=O)c1 | COC(=O)c1cccc(S(=O)(=O)[N-]CC(C)=O)c1 | 356 |